## Enthalpies of homolysis, computed (isolated molecules, 298.15 K, machine-learned potential, ±2 kJ/mol)

### O=NCCOc1ccccc1

| bond | radicals formed | enthalpy of homolysis (kJ/mol) |
| --- | --- | --- |
| C-N | [N]=O + [CH2]COc1ccccc1 | 166.7 |
| C-C | [CH2]N=O + [CH2]Oc1ccccc1 | 241.2 |
| C-O | [CH2]CN=O + phenoxy radical, [O]c1ccccc1 | 272.0 |
| C-O | [O]CCN=O + phenyl radical, [c]1ccccc1 | 430.9 |
| C-H | O=N[CH]COc1ccccc1 + hydrogen atom, [H] | 295.1 |
| C-H | O=NC[CH]Oc1ccccc1 + hydrogen atom, [H] | 389.9 |
| C-H | O=NCCOc1[c]cccc1 + hydrogen atom, [H] | 470.4 |
| C-H | O=NCCOc1c[c]ccc1 + hydrogen atom, [H] | 470.8 |
| C-H | O=NCCOc1cc[c]cc1 + hydrogen atom, [H] | 475.8 |

### O=NCCc1ccc(C(F)(F)F)cc1

| bond | radicals formed | enthalpy of homolysis (kJ/mol) |
| --- | --- | --- |
| C-N | [N]=O + [CH2]Cc1ccc(C(F)(F)F)cc1 | 168.1 |
| C-C | [CH2]N=O + [CH2]c1ccc(C(F)(F)F)cc1 | 200.6 |
| C-C | [CH2]CN=O + FC(F)(F)c1cc[c]cc1 | 426.7 |
| C-C | O=NCCc1cc[c]cc1 + F[C](F)F | 463.5 |
| C-F | O=NCCc1ccc([C](F)F)cc1 + fluorine atom, [F] | 499.4 |
| C-H | O=N[CH]Cc1ccc(C(F)(F)F)cc1 + hydrogen atom, [H] | 291.8 |
| C-H | O=NC[CH]c1ccc(C(F)(F)F)cc1 + hydrogen atom, [H] | 369.2 |
| C-H | O=NCCc1[c]cc(C(F)(F)F)cc1 + hydrogen atom, [H] | 473.0 |
| C-H | O=NCCc1c[c]c(C(F)(F)F)cc1 + hydrogen atom, [H] | 477.5 |

### O=NCCc1ccc(Cl)cc1

| bond | radicals formed | enthalpy of homolysis (kJ/mol) |
| --- | --- | --- |
| C-N | [N]=O + [CH2]Cc1ccc(Cl)cc1 | 168.7 |
| C-C | [CH2]N=O + [CH2]c1ccc(Cl)cc1 | 199.8 |
| C-C | [CH2]CN=O + Clc1cc[c]cc1 | 427.4 |
| C-Cl | O=NCCc1cc[c]cc1 + chlorine atom, [Cl] | 406.0 |
| C-H | O=N[CH]Cc1ccc(Cl)cc1 + hydrogen atom, [H] | 291.0 |
| C-H | O=NC[CH]c1ccc(Cl)cc1 + hydrogen atom, [H] | 367.3 |
| C-H | O=NCCc1[c]cc(Cl)cc1 + hydrogen atom, [H] | 471.7 |
| C-H | O=NCCc1c[c]c(Cl)cc1 + hydrogen atom, [H] | 478.7 |

### O=NCCc1ccc([N+](=O)[O-])cc1

| bond | radicals formed | enthalpy of homolysis (kJ/mol) |
| --- | --- | --- |
| C-N | [N]=O + [CH2]Cc1ccc([N+](=O)[O-])cc1 | 167.3 |
| C-C | [CH2]N=O + [CH2]c1ccc([N+](=O)[O-])cc1 | 197.4 |
| C-C | [CH2]CN=O + O=[N+]([O-])c1cc[c]cc1 | 427.7 |
| C-H | O=N[CH]Cc1ccc([N+](=O)[O-])cc1 + hydrogen atom, [H] | 291.0 |
| C-H | O=NC[CH]c1ccc([N+](=O)[O-])cc1 + hydrogen atom, [H] | 365.1 |
| C-H | O=NCCc1[c]cc([N+](=O)[O-])cc1 + hydrogen atom, [H] | 474.1 |
| C-H | O=NCCc1c[c]c([N+](=O)[O-])cc1 + hydrogen atom, [H] | 483.4 |
| C-N | O=NCCc1cc[c]cc1 + O=[N+][O-] | 308.8 |

### O=NCCc1ccccc1

| bond | radicals formed | enthalpy of homolysis (kJ/mol) |
| --- | --- | --- |
| C-N | [N]=O + [CH2]Cc1ccccc1 | 169.9 |
| C-C | [CH2]N=O + benzyl radical, [CH2]c1ccccc1 | 201.8 |
| C-C | [CH2]CN=O + phenyl radical, [c]1ccccc1 | 425.1 |
| C-H | O=N[CH]Cc1ccccc1 + hydrogen atom, [H] | 290.1 |
| C-H | O=NC[CH]c1ccccc1 + hydrogen atom, [H] | 368.4 |
| C-H | O=NCCc1[c]cccc1 + hydrogen atom, [H] | 470.9 |
| C-H | O=NCCc1c[c]ccc1 + hydrogen atom, [H] | 471.2 |
| C-H | O=NCCc1cc[c]cc1 + hydrogen atom, [H] | 472.9 |

### O=NCCc1ccco1

| bond | radicals formed | enthalpy of homolysis (kJ/mol) |
| --- | --- | --- |
| C-N | [N]=O + [CH2]Cc1ccco1 | 170.6 |
| C-C | [CH2]N=O + [CH2]c1ccco1 | 188.6 |
| C-C | [CH2]CN=O + [c]1ccco1 | 464.1 |
| C-H | O=N[CH]Cc1ccco1 + hydrogen atom, [H] | 292.1 |
| C-H | O=NC[CH]c1ccco1 + hydrogen atom, [H] | 355.9 |
| C-H | O=NCCc1[c]cco1 + hydrogen atom, [H] | 502.1 |
| C-H | O=NCCc1c[c]co1 + hydrogen atom, [H] | 501.7 |
| C-H | O=NCCc1cc[c]o1 + hydrogen atom, [H] | 501.7 |